Conformers (computed, gas phase, atoms numbered as in the SMILES, hydrogens last, machine-learned potential, ±0.4 kJ/mol):

O=Cc1nocc1O[C@H]1CCc2cnnc(C(F)(F)F)c2CC1

conformer	shape	ΔE (kJ/mol)
1	O1-C2-C3-N4 175°; C6-C7-O8-C9 -16°; C7-O8-C9-C10 162°; N15-C16-C17-F18 -123°	0.0
2	O1-C2-C3-N4 174°; C6-C7-O8-C9 -32°; C7-O8-C9-C10 167°; N15-C16-C17-F18 -4°	0.6
3	O1-C2-C3-N4 -180°; C6-C7-O8-C9 -1°; C7-O8-C9-C10 157°; N15-C16-C17-F18 3°	7.1
4	O1-C2-C3-N4 -179°; C6-C7-O8-C9 2°; C7-O8-C9-C10 79°; N15-C16-C17-F18 3°	7.9
5	O1-C2-C3-N4 177°; C6-C7-O8-C9 -117°; C7-O8-C9-C10 84°; N15-C16-C17-F18 -9°	11.0

O=Cc1nsc([C@H](CSc2cscn2)C(F)(F)F)n1

conformer	shape	ΔE (kJ/mol)
1	O1-C2-C3-N4 179°; S5-C6-C7-C8 -145°; C6-C7-C8-S9 62°; C7-C8-S9-C10 83°; C8-S9-C10-C11 144°	0.0
2	O1-C2-C3-N4 -2°; S5-C6-C7-C8 76°; C6-C7-C8-S9 77°; C7-C8-S9-C10 -77°; C8-S9-C10-C11 149°	1.1
3	O1-C2-C3-N4 0°; S5-C6-C7-C8 -140°; C6-C7-C8-S9 61°; C7-C8-S9-C10 83°; C8-S9-C10-C11 145°	3.6
4	O1-C2-C3-N4 7°; S5-C6-C7-C8 -118°; C6-C7-C8-S9 89°; C7-C8-S9-C10 -67°; C8-S9-C10-C11 139°	5.9
5	O1-C2-C3-N4 -1°; S5-C6-C7-C8 60°; C6-C7-C8-S9 54°; C7-C8-S9-C10 61°; C8-S9-C10-C11 -148°	6.0